## Conformers (calculated, gas phase, atoms numbered as in the SMILES, hydrogens last, ±0.1 kcal/mol)

### C=CO[C@@H](F)/C=C\CO

conformer: shape, relative energy (kcal/mol)
- 1: C1-C2-O3-C4 -11°; C2-O3-C4-F5 74°; O3-C4-C6-C7 172°; C6-C7-C8-O9 0°; C7-C8-O9-H18 62°, 0.00
- 2: C1-C2-O3-C4 -174°; C2-O3-C4-F5 72°; O3-C4-C6-C7 174°; C6-C7-C8-O9 -2°; C7-C8-O9-H18 64°, 0.50
- 3: C1-C2-O3-C4 -9°; C2-O3-C4-F5 71°; O3-C4-C6-C7 76°; C6-C7-C8-O9 -4°; C7-C8-O9-H18 -58°, 0.64
- 4: C1-C2-O3-C4 -12°; C2-O3-C4-F5 74°; O3-C4-C6-C7 142°; C6-C7-C8-O9 -123°; C7-C8-O9-H18 58°, 0.94

### Nc1cccc(OCC=O)c1

- 1: H12-N1-C2-C3 158°; C5-C6-O7-C8 0°; C6-O7-C8-C9 71°; O7-C8-C9-O10 -167°, 0.00
- 2: H12-N1-C2-C3 27°; C5-C6-O7-C8 -1°; C6-O7-C8-C9 -179°; O7-C8-C9-O10 179°, 0.14
- 3: H12-N1-C2-C3 -155°; C5-C6-O7-C8 -180°; C6-O7-C8-C9 -71°; O7-C8-C9-O10 162°, 0.14
- 4: H12-N1-C2-C3 -25°; C5-C6-O7-C8 -178°; C6-O7-C8-C9 178°; O7-C8-C9-O10 179°, 0.42

### CN(C[N+](=O)[O-])c1cccc(Cl)c1

- 1: C1-N2-C3-N4 84°; N2-C3-N4-O5 -18°; C1-N2-C7-C8 -163°, 0.00
- 2: C1-N2-C3-N4 83°; N2-C3-N4-O5 163°; C1-N2-C7-C8 20°, 0.23

### OB(O)n1nccc1OC(F)(F)F

- 1: H14-O1-B2-O3 180°; O1-B2-O3-H15 0°; O1-B2-N4-N5 0°; C7-C8-O9-C10 78°; C8-O9-C10-F11 -69°; hydrogen bond O1-H···N5 2.19 Å, 0.00
- 2: H14-O1-B2-O3 0°; O1-B2-O3-H15 -180°; O1-B2-N4-N5 180°; C7-C8-O9-C10 -6°; C8-O9-C10-F11 61°; hydrogen bond O3-H···N5 2.17 Å, 0.28
- 3: H14-O1-B2-O3 180°; O1-B2-O3-H15 180°; O1-B2-N4-N5 180°; C7-C8-O9-C10 8°; C8-O9-C10-F11 179°; hydrogen bond O3-H···N5 2.21 Å, 0.63
- 4: H14-O1-B2-O3 0°; O1-B2-O3-H15 179°; O1-B2-N4-N5 -6°; C7-C8-O9-C10 56°; C8-O9-C10-F11 -66°, 4.42